Computed positions (Å), a relaxed molecule. Atoms in the order of the SMILES, hydrogens last

22
C8H12OSi
C -0.663 -1.376 -3.658
C -0.151 -1.193 -2.583
C 0.455 -0.974 -1.275
C -0.363 -1.488 -0.114
C -1.541 -2.097 -0.237
C 0.260 -1.263 1.233
O 0.621 0.104 1.433
C -0.433 0.959 1.514
C -0.258 2.273 1.354
Si 1.388 3.006 0.927
H -1.104 -1.531 -4.612
H 0.634 0.093 -1.131
H 1.440 -1.447 -1.248
H -2.081 -2.428 0.639
H -1.981 -2.281 -1.207
H 1.197 -1.811 1.324
H -0.418 -1.592 2.025
H -1.390 0.494 1.731
H -1.136 2.891 1.485
H 1.992 2.298 -0.221
H 2.332 2.938 2.060
H 1.199 4.424 0.561

Bonds of each atom but hydrogen, with their lengths:
C1: C2 1.205, H11 1.062
C2: C1 1.205, C3 1.458
C3: C2 1.458, C4 1.510, H12 1.091, H13 1.093
C4: C3 1.510, C5 1.332, C6 1.501
C5: C4 1.332, H14 1.081, H15 1.081
C6: C4 1.501, O7 1.428, H16 1.089, H17 1.093
O7: C6 1.428, C8 1.360
C8: O7 1.360, C9 1.335, H18 1.086
C9: C8 1.335, Si10 1.852, H19 1.082
Si10: C9 1.852, H20 1.478, H21 1.476, H22 1.477

Double bonds: C4=C5, C8=C9
Triple bond: C1#C2

SMILES: C#CCC(=C)CO/C=C\[SiH3]